**Vibrations (calculated, gas phase, harmonic)**

CC(=O)O/C=C(/C1CC1)P(C)C, C9H15O2P:

Harmonic vibrations (cm^-1): 24, 36, 61, 76, 83, 88, 154, 175, 198, 216, 222, 246, 254, 273, 362, 387, 426, 516, 565, 599, 608, 676, 701, 727, 793, 829, 836, 855, 876, 893, 923, 939, 943, 969, 1010, 1053, 1065, 1071, 1084, 1136, 1149, 1171, 1204, 1236, 1259, 1311, 1325, 1331, 1404, 1410, 1467, 1468, 1471, 1478, 1479, 1484, 1487, 1512, 1679, 1816, 3030, 3033, 3065, 3115, 3116, 3135, 3140, 3141, 3141, 3147, 3155, 3184, 3229, 3231, 3246
Zero-point energy: 587 kJ/mol
Entropy at 298.15 K (vibrations below 60 cm^-1 counted as 60): 512.5 J/(mol K)
Rotational constants (GHz): 1.074, 0.546, 0.388

CC(=O)O/C=C(/C1CC1)[N+](=O)[O-], C7H9NO4:

Harmonic vibrations (cm^-1): 31, 34, 60, 74, 90, 103, 161, 186, 248, 309, 363, 387, 446, 499, 574, 594, 624, 693, 765, 800, 846, 852, 905, 924, 936, 952, 1017, 1060, 1072, 1077, 1091, 1133, 1187, 1200, 1204, 1238, 1241, 1328, 1398, 1413, 1416, 1475, 1479, 1485, 1516, 1587, 1744, 1834, 3070, 3144, 3152, 3158, 3184, 3190, 3230, 3242, 3254
Zero-point energy: 420 kJ/mol
Entropy at 298.15 K (vibrations below 60 cm^-1 counted as 60): 469.0 J/(mol K)
Rotational constants (GHz): 1.464, 0.594, 0.450

CC(=O)O/C=C(/CN)C1CC1, C8H13NO2:

Harmonic vibrations (cm^-1): 28, 45, 58, 73, 100, 103, 176, 221, 249, 290, 319, 351, 386, 482, 556, 600, 640, 642, 743, 806, 827, 876, 877, 906, 926, 951, 966, 1012, 1057, 1071, 1080, 1091, 1107, 1131, 1140, 1188, 1205, 1217, 1241, 1266, 1340, 1378, 1392, 1409, 1430, 1474, 1480, 1487, 1491, 1516, 1663, 1725, 1816, 3044, 3066, 3092, 3141, 3142, 3144, 3153, 3184, 3225, 3231, 3246, 3494, 3581
Zero-point energy: 534 kJ/mol
Entropy at 298.15 K (vibrations below 60 cm^-1 counted as 60): 468.3 J/(mol K)
Rotational constants (GHz): 1.715, 0.633, 0.492

CC(=O)O/C=C(/Cc1ccccc1)C1CC1, C14H16O2:

Harmonic vibrations (cm^-1): 20, 24, 33, 49, 64, 68, 98, 107, 176, 215, 237, 275, 322, 338, 387, 410, 449, 478, 548, 582, 601, 629, 641, 653, 712, 743, 772, 801, 829, 833, 859, 879, 919, 927, 931, 960, 973, 987, 1004, 1015, 1019, 1050, 1054, 1070, 1079, 1098, 1112, 1130, 1137, 1171, 1196, 1198, 1205, 1212, 1228, 1238, 1266, 1318, 1339, 1356, 1364, 1409, 1432, 1474, 1479, 1480, 1487, 1489, 1516, 1532, 1633, 1653, 1729, 1812, 3035, 3066, 3085, 3141, 3141, 3146, 3155, 3168, 3171, 3183, 3185, 3194, 3206, 3225, 3230, 3247
Zero-point energy: 700 kJ/mol
Entropy at 298.15 K (vibrations below 60 cm^-1 counted as 60): 536.7 J/(mol K)
Rotational constants (GHz): 0.939, 0.272, 0.235